Computed electron affinities of radicals (isolated molecules, 298.15 K, ±2 kJ/mol)

radical: anion; electron affinity (kJ/mol)
C#CCOC(=O)[CH]OC: C#CCOC(=O)[CH-]OC; 148.0
C#CCCCNC([CH2])=O: C#CCCCNC([CH2-])=O; 164.9
[O]N=Cc1ccccn1: [O-]N=Cc1ccccn1; 194.7
[CH2]C(=O)ON=CC#CC: [CH2-]C(=O)ON=CC#CC; 196.5
CC(C)[CH]C(=O)N=[N+]=[N-]: CC(C)[CH-]C(=O)N=[N+]=[N-]; 213.7
O=C1[CH]C(C(F)F)N1: O=C1[CH-]C(C(F)F)N1; 217.4
C=C(C)C1[N]C1[N+](=O)[O-]: C=C(C)C1[N-]C1[N+](=O)[O-]; 235.4
C#CCCC[N]C(C)=O: C#CCCC[N-]C(C)=O; 269.5
CB[CH]C#N: CB[CH-]C#N; 276.7
O=C1CC(C(F)F)[N]1: O=C1CC(C(F)F)[N-]1; 314.1
[C]#CCOC(=O)COC: [C-]#CCOC(=O)COC; 328.2
[C]#CCCCNC(C)=O: [C-]#CCCCNC(C)=O; 337.3